Computed interaction energies (gas phase, molecules kept rigid in the shapes that they have in contact, zero with the same shapes far apart, from a machine-learned potential, ±0.1 kcal/mol)

C=CCCCCl and ethylene oxide (C1CO1), Cl···C:

| distance (Å) | interaction energy (kcal/mol) |
| --- | --- |
| 3.47 | -2.5 |
| 3.67 | -4.1 |
| 3.87 | -4.5 |
| 4.07 | -4.3 |
| 4.27 | -3.8 |
| 4.57 | -3.1 |
| 4.87 | -2.4 |
| 5.37 | -1.6 |
| 5.87 | -1.1 |
| 6.87 | -0.5 |
| 7.87 | -0.3 |
| 9.87 | -0.1 |

CC(C)C(=O)O and ethane (CC), C···C:

| distance (Å) | interaction energy (kcal/mol) |
| --- | --- |
| 3.42 | -0.9 |
| 3.62 | -1.7 |
| 3.82 | -1.9 |
| 4.02 | -1.8 |
| 4.22 | -1.6 |
| 4.52 | -1.2 |
| 4.82 | -0.9 |
| 5.32 | -0.5 |
| 5.82 | -0.3 |
| 6.82 | -0.1 |
| 7.82 | 0.0 |
| 9.82 | 0.0 |